# (BeS)3 clusters by shape (±1.7 kJ/mol), calculated

shape: chain, flat ring
neighbours per atom: 1.7, 2.0
length × width × height (Å): 5.5 × 2.7 × 1.6, 3.7 × 3.5 × 0.0
energy above the lowest (kJ/mol): 418, 0

Lowest (Å):
atom,x,y,z
Be,1.417,-0.018,0.007
S,1.091,1.847,0.020
Be,-0.690,1.203,0.024
S,-2.142,-0.013,0.021
Be,-0.694,-1.234,0.000
S,1.086,-1.882,-0.013

---

# (NaF)6 clusters by shape (±0.017 eV)

shape                     neighbours per atom  length × width × height (Å)  energy above the lowest (eV)
six-sided drum            3.0                  4.3 × 3.8 × 2.2              0.13
block of 2 × 2 × 3 atoms  3.3                  4.3 × 2.3 × 2.3              0.00
flat sheet                2.7                  10.5 × 2.4 × 0.0             1.37
flat ring                 2.0                  7.7 × 7.6 × 0.0              2.13

Lowest (Å):
12
Na6F6
F       1.353      0.550      1.529
Na      1.423     -1.366      0.570
Na     -0.927      0.412      1.374
F      -1.064      2.413      2.194
Na     -0.595     -0.667     -1.465
F       1.537     -0.534     -1.395
F      -0.705     -1.549      0.479
F       1.182      3.426      0.323
Na     -0.946      3.247      0.229
Na      1.068      2.543      2.266
Na      1.398      1.464     -0.570
F      -0.881      1.327     -0.726